**Calculated geometry of CC(C)C[C@H](CO)C(F)F, C7H14F2O (isolated molecules, Å, at the energy minimum)**

Rotational constants (GHz): 2.005, 0.720, 0.689

24
C7H14F2O
C 2.1736 1.0592 -1.1914
C 1.3369 0.1775 -0.2728
C 1.9011 0.2034 1.1428
C -0.1201 0.6347 -0.3181
C -1.0787 -0.1970 0.5317
C -1.0722 -1.6832 0.1695
O -1.1330 -1.9279 -1.2237
C -2.4702 0.3826 0.4569
F -3.0115 0.1945 -0.7890
F -3.3028 -0.2470 1.3288
H 2.1500 2.0964 -0.8509
H 1.7981 1.0317 -2.2140
H 3.2142 0.7360 -1.2031
H 1.3824 -0.8459 -0.6535
H 2.9578 -0.0627 1.1420
H 1.8104 1.2049 1.5699
H 1.3886 -0.4920 1.8072
H -0.4602 0.6149 -1.3543
H -0.1669 1.6780 0.0138
H -0.7992 -0.1165 1.5861
H -1.8856 -2.1901 0.6940
H -0.1377 -2.1272 0.5066
H -1.9644 -1.5751 -1.5466
H -2.5106 1.4507 0.6681